**Conformers, computed (gas phase, atoms numbered as in the SMILES, hydrogens last, from a machine-learned potential, ±0.004 eV)**

OC/C(=N/O)C(F)(F)F:

conformer,shape,energy above the lowest (eV)
1,H10-O1-C2-C3 2°; O1-C2-C3-N4 -1°; C3-N4-O5-H13 180°; C2-C3-C6-F7 -119°; hydrogen bond O1-H···N4 2.05 Å,0.000
2,H10-O1-C2-C3 -76°; O1-C2-C3-N4 -114°; C3-N4-O5-H13 -179°; C2-C3-C6-F7 -119°,0.021
3,H10-O1-C2-C3 179°; O1-C2-C3-N4 -1°; C3-N4-O5-H13 180°; C2-C3-C6-F7 120°,0.167

OC/C(=N\O)C(F)(F)F:

conformer,shape,energy above the lowest (eV)
1,H10-O1-C2-C3 -62°; O1-C2-C3-N4 61°; C3-N4-O5-H13 180°; C2-C3-C6-F7 -179°; hydrogen bond O1-H···O5 2.14 Å,0.000
2,H10-O1-C2-C3 -66°; O1-C2-C3-N4 -93°; C3-N4-O5-H13 180°; C2-C3-C6-F7 -48°,0.072
3,H10-O1-C2-C3 -67°; O1-C2-C3-N4 -45°; C3-N4-O5-H13 17°; C2-C3-C6-F7 176°; hydrogen bond O5-H···O1 1.86 Å,0.170
4,H10-O1-C2-C3 174°; O1-C2-C3-N4 -45°; C3-N4-O5-H13 17°; C2-C3-C6-F7 -65°; hydrogen bond O5-H···O1 1.82 Å,0.214

OC/C(=N/O)C(F)F:

conformer,shape,energy above the lowest (eV)
1,H9-O1-C2-C3 2°; O1-C2-C3-N4 -3°; C3-N4-O5-H12 179°; C2-C3-C6-F7 -77°; hydrogen bond O1-H···N4 2.06 Å,0.000
2,H9-O1-C2-C3 69°; O1-C2-C3-N4 107°; C3-N4-O5-H12 178°; C2-C3-C6-F7 -93°,0.012
3,H9-O1-C2-C3 66°; O1-C2-C3-N4 -98°; C3-N4-O5-H12 -180°; C2-C3-C6-F7 99°,0.061
4,H9-O1-C2-C3 -66°; O1-C2-C3-N4 122°; C3-N4-O5-H12 -180°; C2-C3-C6-F7 -119°,0.133

OC/C(=N\O)C(F)F:

conformer,shape,energy above the lowest (eV)
1,H9-O1-C2-C3 61°; O1-C2-C3-N4 -60°; C3-N4-O5-H12 -179°; C2-C3-C6-F7 59°; hydrogen bond O1-H···O5 2.13 Å,0.000
2,H9-O1-C2-C3 -62°; O1-C2-C3-N4 62°; C3-N4-O5-H12 179°; C2-C3-C6-F7 -54°; hydrogen bond O1-H···O5 2.14 Å,0.108
3,H9-O1-C2-C3 -68°; O1-C2-C3-N4 -45°; C3-N4-O5-H12 17°; C2-C3-C6-F7 54°; hydrogen bond O5-H···O1 1.86 Å,0.133
4,H9-O1-C2-C3 60°; O1-C2-C3-N4 -62°; C3-N4-O5-H12 -179°; C2-C3-C6-F7 -176°; hydrogen bond O1-H···O5 2.13 Å,0.153